## Isomers, computed (isolated molecules, 298.15 K)

### C8H13F3 (±0.2 kcal/mol)

| isomer | enthalpy above the lowest of these (kcal/mol) |
| --- | --- |
| C[C@@H]1CC[C@H](C(F)(F)F)CC1 | 1.8 |
| C[C@@H]1CC[C@@H](C(F)(F)F)CC1 | 0.0 |

### C7H7F3O4 (±0.2 kcal/mol)

| isomer | enthalpy above the lowest of these (kcal/mol) |
| --- | --- |
| C=C[C@H](O/C=C\C(=O)O)OC(F)(F)F | 2.8 |
| C=C[C@H](O/C=C/C(=O)O)OC(F)(F)F | 0.0 |

### C11H15NO (±0.6 kcal/mol)

| isomer | enthalpy above the lowest of these (kcal/mol) |
| --- | --- |
| C=C[C@H](CC#N)C[C@H](C=C)[C@@H]1CO1 | 29.7 |
| C=C[C@H](OC/C=C/CC#N)C(=C)C | 24.3 |
| C#CC[C@H](C=C)C[C@H](C=C)C(N)=O | 22.1 |
| C=C[C@H](N)C[C@H](C=C)c1ccco1 | 13.2 |
| C=C[C@H](CC#N)C[C@@H](C=C)C(C)=O | 0.0 |

### C7H13NO3S (±0.5 kcal/mol)

| isomer | enthalpy above the lowest of these (kcal/mol) |
| --- | --- |
| CC(C)[C@H]1NC(=O)[C@@H]1S(C)(=O)=O | 12.9 |
| CS(=O)(=O)[C@H]1CCC(=O)[C@@H](N)C1 | 8.0 |
| CN1CC[C@H](S(C)(=O)=O)CC1=O | 1.8 |
| C[C@H]1CCN(S(C)(=O)=O)C(=O)C1 | 0.5 |
| CCN1C[C@H](S(C)(=O)=O)CC1=O | 0.4 |
| CC[C@H]1CC(=O)N(S(C)(=O)=O)C1 | 0.0 |

### C15H14N3O3P (±0.3 kcal/mol)

| isomer | enthalpy above the lowest of these (kcal/mol) |
| --- | --- |
| C#Cc1ccn(C(=O)Oc2c(/C=N\O)cccc2P(C)C)n1 | 2.6 |
| C#Cc1ccn(C(=O)Oc2c(/C=N/O)cccc2P(C)C)n1 | 0.0 |

### C17H15N5 (±0.9 kcal/mol)

| isomer | enthalpy above the lowest of these (kcal/mol) |
| --- | --- |
| C(=N\c1cccc2cccnc12)/[C@H]1CCCc2nnncc21 | 28.6 |
| C(=N\[C@H]1CCCc2cc3ncnnc3cc21)/c1cccnc1 | 14.8 |
| C(=N\c1cccc2ccncc12)/[C@H]1CCc2ncnnc2C1 | 11.9 |
| C[C@H](c1ccc2ccncc2c1)c1nc2c([nH]1)N[C@H](C#N)C2 | 0.0 |